Tautomers, computed (isolated molecules, 298.15 K, ±0.4 kcal/mol)

tautomer A	tautomer B	ΔH (A to B) (kcal/mol)	ΔG (A to B) (kcal/mol)
NC(=O)C(=O)C1CC1	N=C(O)C(=O)C1CC1	13.7	14.0
NC(=O)C(=O)C1CC1	NC(=O)C(O)=C1CC1	18.3	18.2
NC(=O)C(=O)C1CC1	N=C(O)C(O)=C1CC1	31.2	31.8
N#Cc1c[nH]c(C(F)(F)F)n1	N#Cc1cnc(C(F)(F)F)[nH]1	0.9	0.8
CC(Br)CC(=O)O	CC(Br)C=C(O)O	23.6	24.0
N=C(CC(N)=O)OCCCl	N=C(C=C(N)O)OCCCl	11.1	11.6
N=C(CC(N)=O)OCCCl	NC(=O)C=C(N)OCCCl	2.1	2.1
N=C(CC(N)=O)OCCCl	N=C(O)CC(=N)OCCCl	13.6	13.8
N=C(CC(N)=O)OCCCl	N=C(O)C=C(N)OCCCl	20.1	20.6
CC(C)CSCC(N)=O	CC(C)CSC=C(N)O	20.4	20.5
CC(C)CSCC(N)=O	CC(C)CSCC(=N)O	12.3	12.6
CC(C)(CO)C[N+](=O)[O-]	CC(C)(C=[N+]([O-])O)CO	13.0	12.9